**Bond lengths and angles, computed (gas phase, atoms numbered as in the SMILES, hydrogens last)**

**C(=C/[C@@H]1CS[C@@H]2CCCO[C@H]2C1)/c1cnsn1**

bond,length (Å)
C1=C2,1.341
C2-C3,1.500
C3-C4,1.529
C4-S5,1.819
S5-C6,1.816
C6-C7,1.525
C7-C8,1.524
C8-C9,1.517
C9-O10,1.418
O10-C11,1.421
C11-C12,1.527
C1-C13,1.458
C13:C14,1.426
C14:N15,1.319
N15:S16,1.628
S16:N17,1.622
C12-C3,1.531
N17:C13,1.331
C11-C6,1.523

angle,value (degrees)
C2-C1-C13,127.4
C1-C2-C3,127.1
C2-C3-C4,109.9
C2-C3-C12,110.3
C4-C3-C12,111.2
C3-C4-S5,111.5
C4-S5-C6,101.0
S5-C6-C7,107.9
S5-C6-C11,110.4
C7-C6-C11,110.7
C6-C7-C8,110.0
C7-C8-C9,109.3
C8-C9-O10,110.9
C9-O10-C11,112.5

**C(=C/[C@@H]1CS[C@H]2CCCO[C@@H]2C1)/c1cnsn1**

bond,length (Å)
C1=C2,1.341
C2-C3,1.499
C3-C4,1.527
C4-S5,1.803
S5-C6,1.807
C6-C7,1.523
C7-C8,1.525
C8-C9,1.518
C9-O10,1.418
O10-C11,1.420
C11-C12,1.515
C1-C13,1.459
C13:C14,1.427
C14:N15,1.319
N15:S16,1.627
S16:N17,1.623
C12-C3,1.533
N17:C13,1.331
C11-C6,1.525

angle,value (degrees)
C2-C1-C13,127.4
C1-C2-C3,127.2
C2-C3-C4,109.6
C2-C3-C12,110.0
C4-C3-C12,111.1
C3-C4-S5,112.4
C4-S5-C6,98.1
S5-C6-C7,109.1
S5-C6-C11,111.0
C7-C6-C11,110.3
C6-C7-C8,109.6
C7-C8-C9,109.9
C8-C9-O10,111.4
C9-O10-C11,111.9

**CO[C@@](O)(Cc1cnc(C)[nH]1)C(C)=O**

bond,length (Å)
C1-O2,1.421
O2-C3,1.408
C3-O4,1.395
C3-C5,1.528
C5-C6,1.489
C6:C7,1.367
C7:N8,1.379
N8:C9,1.314
C9-C10,1.487
C9:N11,1.362
C3-C12,1.545
C12-C13,1.495
C12=O14,1.211
N11:C6,1.377

angle,value (degrees)
C1-O2-C3,115.0
O2-C3-O4,112.1
O2-C3-C5,112.5
O2-C3-C12,102.3
O4-C3-C5,107.9
O4-C3-C12,108.6
C5-C3-C12,113.4
C3-C5-C6,112.8
C5-C6-C7,132.3
C5-C6-N11,123.0
C7-C6-N11,104.7
C6-C7-N8,110.8
C7-N8-C9,105.4
N8-C9-C10,125.8

**COC(=O)Oc1cc(S(=O)(=O)NCO)cc2ncncc12**

bond,length (Å)
C1-O2,1.438
O2-C3,1.318
C3=O4,1.203
C3-O5,1.349
O5-C6,1.386
C6:C7,1.363
C7:C8,1.412
C8-S9,1.770
S9=O10,1.423
S9=O11,1.426
S9-N12,1.625
N12-C13,1.455
C13-O14,1.401
C8:C15,1.369
C15:C16,1.415
C16:N17,1.361
N17:C18,1.309
C18:N19,1.361
N19:C20,1.311
C20:C21,1.415
C21:C6,1.413
C21:C16,1.411

angle,value (degrees)
C1-O2-C3,114.1
O2-C3-O4,126.4
O2-C3-O5,107.3
O4-C3-O5,126.3
C3-O5-C6,117.2
O5-C6-C7,122.2
O5-C6-C21,116.4
C7-C6-C21,121.3
C6-C7-C8,118.5
C7-C8-S9,116.9
C7-C8-C15,122.6
S9-C8-C15,120.4
C8-S9-O10,107.6
C8-S9-O11,106.4

**C=Cc1ccnc2nccc([Si](C)(C)C[Si](C)(C)C)c12**

bond,length (Å)
C1=C2,1.336
C2-C3,1.468
C3:C4,1.376
C4:C5,1.405
C5:N6,1.311
N6:C7,1.359
C7:N8,1.361
N8:C9,1.307
C9:C10,1.411
C10:C11,1.381
C11-Si12,1.911
Si12-C13,1.874
Si12-C14,1.882
Si12-C15,1.866
C15-Si16,1.879
Si16-C17,1.871
Si16-C18,1.870
Si16-C19,1.869
C11:C20,1.440
C20:C3,1.430
C20:C7,1.428

angle,value (degrees)
C1-C2-C3,124.4
C2-C3-C4,119.0
C2-C3-C20,122.5
C4-C3-C20,118.4
C3-C4-C5,119.9
C4-C5-N6,123.8
C5-N6-C7,117.6
N6-C7-N8,113.3
N6-C7-C20,123.6
N8-C7-C20,123.1
C7-N8-C9,117.0
N8-C9-C10,124.0
C9-C10-C11,121.5
C10-C11-Si12,113.7